One bond to hydrogen stretched or pressed, computed positions (Å) and forces (eV/Å, ±0.009). Atoms in the order of the SMILES, hydrogens last

| molecule | bond | relaxed length (Å) | length (Å) | force on H, away from its neighbour (eV/Å) | energy above the relaxed shape (eV) |
| --- | --- | --- | --- | --- | --- |
| C=C(C)/C=C\[C@H]1C[C@H]1c1ccccc1 | C3–H18 | 1.088 | 1.197 | -2.667 | 0.161 |

C=C(C)/C=C\[C@H]1C[C@H]1c1ccccc1

| atom | x (Å) | y (Å) | z (Å) | Fx (eV/Å) | Fy (eV/Å) | Fz (eV/Å) |
| --- | --- | --- | --- | --- | --- | --- |
| C1 | -0.034 | -1.189 | 2.905 | -0.004 | 0.036 | -0.022 |
| C2 | -0.705 | -2.049 | 2.129 | 0.065 | 0.002 | 0.166 |
| C3 | -1.244 | -3.342 | 2.673 | 0.506 | -0.214 | 2.303 |
| C4 | -1.012 | -1.780 | 0.716 | -0.036 | -0.024 | -0.027 |
| C5 | -0.202 | -1.236 | -0.206 | 0.005 | -0.001 | 0.009 |
| C6 | 1.199 | -0.831 | -0.013 | -0.007 | -0.030 | 0.023 |
| C7 | 2.081 | -0.665 | -1.226 | -0.014 | 0.005 | -0.027 |
| C8 | 1.652 | 0.549 | -0.463 | 0.012 | 0.026 | -0.004 |
| C9 | 0.676 | 1.514 | -1.045 | 0.024 | -0.015 | -0.048 |
| C10 | -0.363 | 2.019 | -0.263 | -0.007 | -0.006 | 0.043 |
| C11 | -1.268 | 2.933 | -0.788 | -0.010 | 0.019 | -0.038 |
| C12 | -1.145 | 3.356 | -2.108 | -0.014 | 0.012 | 0.013 |
| C13 | -0.113 | 2.861 | -2.896 | -0.012 | 0.016 | -0.014 |
| C14 | 0.790 | 1.945 | -2.366 | -0.001 | -0.010 | 0.033 |
| H15 | 0.311 | -0.236 | 2.526 | -0.006 | -0.020 | 0.005 |
| H16 | 0.160 | -1.414 | 3.946 | -0.003 | -0.004 | -0.019 |
| H17 | -2.328 | -3.381 | 2.554 | 0.016 | -0.014 | 0.091 |
| H18 | -0.986 | -3.466 | 3.835 | -0.583 | 0.259 | -2.590 |
| H19 | -0.832 | -4.193 | 2.129 | 0.034 | -0.020 | 0.083 |
| H20 | -1.999 | -2.090 | 0.388 | 0.007 | 0.005 | 0.000 |
| H21 | -0.605 | -1.091 | -1.202 | 0.001 | 0.000 | -0.002 |
| H22 | 1.673 | -1.203 | 0.884 | -0.003 | 0.003 | -0.001 |
| H23 | 3.108 | -0.986 | -1.156 | 0.019 | -0.002 | 0.009 |
| H24 | 1.612 | -0.833 | -2.186 | 0.001 | 0.004 | 0.006 |
| H25 | 2.408 | 0.999 | 0.171 | -0.011 | -0.005 | 0.001 |
| H26 | -0.470 | 1.679 | 0.759 | 0.002 | 0.001 | -0.009 |
| H27 | -2.073 | 3.309 | -0.172 | 0.000 | 0.003 | 0.007 |
| H28 | -1.851 | 4.064 | -2.520 | 0.013 | -0.012 | 0.010 |
| H29 | -0.010 | 3.187 | -3.921 | -0.001 | -0.007 | 0.004 |
| H30 | 1.593 | 1.559 | -2.981 | 0.006 | -0.008 | -0.002 |